Computed conformers (isolated molecules, atoms numbered as in the SMILES, hydrogens last, from a machine-learned potential, ±0.1 kcal/mol)

COc1cc(CO)nc(O)n1

conformer: shape, relative energy (kcal/mol)
- 1: C1-O2-C3-C4 -180°; C4-C5-C6-O7 -168°; C5-C6-O7-H18 -14°; N8-C9-O10-H19 0°; hydrogen bond O7-H···N8 2.02 Å, 0.00
- 2: C1-O2-C3-C4 180°; C4-C5-C6-O7 175°; C5-C6-O7-H18 6°; N8-C9-O10-H19 180°; hydrogen bond O7-H···N8 1.99 Å, 0.22
- 3: C1-O2-C3-C4 -180°; C4-C5-C6-O7 -1°; C5-C6-O7-H18 -179°; N8-C9-O10-H19 0°, 0.94

19
COc1cc(CO)nc(O)n1 conformer 1, 0.00 kcal/mol
C 3.25 1.01 -0.44
O 2.35 0.47 0.53
C 1.10 0.25 0.14
C 0.20 -0.27 1.07
C -1.08 -0.48 0.63
C -2.17 -1.00 1.53
O -3.32 -1.39 0.82
N -1.46 -0.20 -0.63
C -0.51 0.29 -1.42
O -0.85 0.57 -2.68
N 0.76 0.54 -1.11
H 4.20 1.11 0.07
H 3.33 0.35 -1.30
H 2.89 1.98 -0.78
H 0.52 -0.50 2.08
H -1.80 -1.86 2.09
H -2.42 -0.21 2.25
H -3.22 -1.01 -0.07
H -1.78 0.35 -2.77

19
COc1cc(CO)nc(O)n1 conformer 2, 0.22 kcal/mol
C -2.03 2.65 -0.00
O -1.91 1.32 -0.50
C -0.81 0.65 -0.17
C -0.67 -0.66 -0.64
C 0.49 -1.31 -0.28
C 0.77 -2.73 -0.70
O 2.05 -3.16 -0.31
N 1.44 -0.74 0.48
C 1.19 0.50 0.86
O 2.13 1.08 1.61
N 0.12 1.24 0.58
H -2.01 2.66 1.08
H -1.23 3.27 -0.38
H -2.99 3.00 -0.37
H -1.44 -1.11 -1.25
H 0.01 -3.37 -0.25
H 0.67 -2.81 -1.78
H 2.42 -2.45 0.23
H 1.82 1.97 1.81

19
COc1cc(CO)nc(O)n1 conformer 3, 0.94 kcal/mol
C -1.82 2.57 -1.30
O -1.65 1.15 -1.25
C -0.66 0.70 -0.48
C -0.47 -0.69 -0.42
C 0.56 -1.11 0.38
C 0.91 -2.55 0.56
O 0.01 -3.35 -0.18
N 1.35 -0.25 1.07
C 1.06 1.03 0.92
O 1.81 1.91 1.58
N 0.09 1.57 0.18
H -2.02 2.97 -0.31
H -2.67 2.72 -1.96
H -0.93 3.04 -1.70
H -1.09 -1.37 -0.96
H 1.94 -2.69 0.23
H 0.87 -2.78 1.63
H 0.24 -4.27 -0.05
H 2.46 1.39 2.07

CC(=O)OB(O)/C(N)=C/c1ncno1

- 1: C1-C2-O4-B5 179°; C2-O4-B5-O6 0°; O4-B5-O6-H18 0°; O4-B5-C7-N8 179°; B5-C7-N8-H19 -180°; hydrogen bond O6-H···O3 1.87 Å; hydrogen bond N8-H···N11 2.07 Å, 0.00
- 2: C1-C2-O4-B5 -178°; C2-O4-B5-O6 0°; O4-B5-O6-H18 -1°; O4-B5-C7-N8 0°; B5-C7-N8-H19 179°; hydrogen bond O6-H···O3 1.89 Å; hydrogen bond N8-H···N11 2.05 Å, 1.22
- 3: C1-C2-O4-B5 -179°; C2-O4-B5-O6 0°; O4-B5-O6-H18 0°; O4-B5-C7-N8 180°; B5-C7-N8-H19 1°; hydrogen bond O6-H···O3 1.87 Å, 2.85
- 4: C1-C2-O4-B5 -179°; C2-O4-B5-O6 0°; O4-B5-O6-H18 -1°; O4-B5-C7-N8 -180°; B5-C7-N8-H19 2°; hydrogen bond O6-H···O3 1.86 Å, 3.59

CC(=O)Nc1ccc(C(C)=O)s1

- 1: C1-C2-N4-C5 178°; C2-N4-C5-C6 -179°; C7-C8-C9-C10 0°, 0.00
- 2: C1-C2-N4-C5 -178°; C2-N4-C5-C6 -1°; C7-C8-C9-C10 0°, 0.28
- 3: C1-C2-N4-C5 -178°; C2-N4-C5-C6 179°; C7-C8-C9-C10 180°, 0.29
- 4: C1-C2-N4-C5 178°; C2-N4-C5-C6 0°; C7-C8-C9-C10 -180°, 2.02
- 5: C1-C2-N4-C5 0°; C2-N4-C5-C6 179°; C7-C8-C9-C10 1°, 3.07

C=CCC[P@H]C#N

- 1: C1-C2-C3-C4 -115°; C2-C3-C4-P5 64°; C3-C4-P5-C6 46°, 0.00
- 2: C1-C2-C3-C4 -115°; C2-C3-C4-P5 -179°; C3-C4-P5-C6 53°, 0.56
- 3: C1-C2-C3-C4 118°; C2-C3-C4-P5 180°; C3-C4-P5-C6 52°, 0.58
- 4: C1-C2-C3-C4 -119°; C2-C3-C4-P5 -177°; C3-C4-P5-C6 -72°, 1.12
- 5: C1-C2-C3-C4 11°; C2-C3-C4-P5 72°; C3-C4-P5-C6 57°, 1.34

15
C=CCC[P@H]C#N conformer 1, 0.00 kcal/mol
C 0.33 1.69 -1.18
C 0.46 1.33 0.10
C 0.92 -0.02 0.54
C -0.16 -0.80 1.30
P -1.70 -1.24 0.39
C -0.94 -1.87 -1.11
N -0.46 -2.35 -2.05
H 0.56 1.00 -1.98
H -0.00 2.68 -1.45
H 0.22 2.04 0.88
H 1.78 0.08 1.20
H 1.24 -0.61 -0.32
H -0.51 -0.23 2.17
H 0.24 -1.73 1.69
H -1.97 0.02 -0.18

15
C=CCC[P@H]C#N conformer 2, 0.56 kcal/mol
C 2.45 -0.25 -1.09
C 1.53 0.45 -0.43
C 0.30 -0.15 0.19
C -0.97 0.37 -0.48
P -2.57 -0.26 0.20
C -2.30 0.14 1.92
N -2.19 0.48 3.02
H 2.36 -1.32 -1.21
H 3.31 0.23 -1.53
H 1.65 1.52 -0.33
H 0.27 0.09 1.25
H 0.34 -1.24 0.11
H -0.98 0.10 -1.54
H -1.02 1.46 -0.43
H -2.20 -1.61 0.35

15
C=CCC[P@H]C#N conformer 3, 0.58 kcal/mol
C -1.85 1.12 -1.42
C -1.38 -0.05 -0.99
C 0.01 -0.25 -0.47
C 0.01 -0.70 0.99
P 1.65 -0.99 1.77
C 2.42 0.57 1.36
N 2.91 1.61 1.18
H -1.22 2.01 -1.43
H -2.86 1.22 -1.78
H -2.03 -0.92 -0.99
H 0.58 0.68 -0.57
H 0.53 -1.00 -1.07
H -0.53 -1.64 1.10
H -0.51 0.03 1.62
H 2.26 -1.68 0.70

15
C=CCC[P@H]C#N conformer 4, 1.12 kcal/mol
C -0.04 -0.16 2.62
C 0.77 -0.19 1.57
C 0.48 0.49 0.26
C 0.40 -0.53 -0.88
P 0.12 0.32 -2.50
C -1.58 0.80 -2.24
N -2.66 1.19 -2.04
H -0.98 0.37 2.59
H 0.21 -0.67 3.54
H 1.71 -0.73 1.63
H 1.26 1.22 0.04
H -0.46 1.03 0.34
H 1.35 -1.05 -0.98
H -0.37 -1.27 -0.69
H -0.20 -0.81 -3.27

CC(=O)O/C=N\C(=O)CC1CC1

- 1: C1-C2-O4-C5 -179°; C2-O4-C5-N6 177°; C5-N6-C7-O8 79°; N6-C7-C9-C10 50°; C7-C9-C10-C11 77°, 0.00
- 2: C1-C2-O4-C5 -180°; C2-O4-C5-N6 178°; C5-N6-C7-O8 -90°; N6-C7-C9-C10 -170°; C7-C9-C10-C11 85°, 0.22
- 3: C1-C2-O4-C5 -179°; C2-O4-C5-N6 179°; C5-N6-C7-O8 -88°; N6-C7-C9-C10 174°; C7-C9-C10-C11 -157°, 0.31

COc1ccc([C@@H]2CC[C@@H](OC)CC2)cc1

- 1: C1-O2-C3-C4 0°; C5-C6-C7-C8 -118°; C9-C10-O11-C12 -70°; C6 on C7 equatorial; O11 on C10 equatorial, 0.00
- 2: C1-O2-C3-C4 180°; C5-C6-C7-C8 -118°; C9-C10-O11-C12 -74°; C6 on C7 equatorial; O11 on C10 equatorial, 0.16
- 3: C1-O2-C3-C4 0°; C5-C6-C7-C8 -118°; C9-C10-O11-C12 63°; C6 on C7 equatorial; O11 on C10 equatorial, 2.11
- 4: C1-O2-C3-C4 -179°; C5-C6-C7-C8 -118°; C9-C10-O11-C12 64°; C6 on C7 equatorial; O11 on C10 equatorial, 2.22